Bond lengths and angles (computed, gas phase, atoms numbered as in the SMILES, hydrogens last)

Fc1nc(C(F)(F)F)n(C#C/N=N/[C@@H]2CC[C@@H]3CCCS[C@@H]3C2)n1:

bond,length (Å)
F1-C2,1.302
C2:N3,1.351
N3:C4,1.309
C4-C5,1.505
C5-F6,1.333
C5-F7,1.332
C5-F8,1.320
C4:N9,1.359
N9-C10,1.347
C10#C11,1.205
C11-N12,1.356
N12=N13,1.255
N13-C14,1.460
C14-C15,1.525
C15-C16,1.528
C16-C17,1.533
C17-C18,1.538
C18-C19,1.533
C19-C20,1.518
C20-S21,1.812
S21-C22,1.825
C22-C23,1.525
N9:N24,1.371
N24:C2,1.308
C23-C14,1.529
C22-C17,1.529

angle,value (degrees)
F1-C2-N3,121.0
F1-C2-N24,121.2
N3-C2-N24,117.7
C2-N3-C4,101.5
N3-C4-C5,125.7
N3-C4-N9,111.0
C5-C4-N9,123.3
C4-C5-F6,110.6
C4-C5-F7,110.7
C4-C5-F8,110.3
F6-C5-F7,107.8
F6-C5-F8,108.7
F7-C5-F8,108.7
C4-N9-C10,128.9

Fc1nc(C(F)(F)F)n(C#C/N=N/[C@@H]2CC[C@@H]3CCCS[C@H]3C2)n1:

bond,length (Å)
F1-C2,1.302
C2:N3,1.351
N3:C4,1.308
C4-C5,1.505
C5-F6,1.319
C5-F7,1.333
C5-F8,1.333
C4:N9,1.359
N9-C10,1.347
C10#C11,1.204
C11-N12,1.356
N12=N13,1.255
N13-C14,1.461
C14-C15,1.519
C15-C16,1.533
C16-C17,1.542
C17-C18,1.527
C18-C19,1.523
C19-C20,1.520
C20-S21,1.804
S21-C22,1.812
C22-C23,1.538
N9:N24,1.371
N24:C2,1.308
C23-C14,1.534
C22-C17,1.527

angle,value (degrees)
F1-C2-N3,121.1
F1-C2-N24,121.2
N3-C2-N24,117.7
C2-N3-C4,101.4
N3-C4-C5,125.9
N3-C4-N9,111.0
C5-C4-N9,123.1
C4-C5-F6,110.5
C4-C5-F7,110.6
C4-C5-F8,110.6
F6-C5-F7,108.7
F6-C5-F8,108.7
F7-C5-F8,107.7
C4-N9-C10,128.8

C(=N/c1ncc[nH]1)/[C@@H]1CCc2nncnc2SC1:

bond,length (Å)
C1=N2,1.280
N2-C3,1.385
C3:N4,1.321
N4:C5,1.373
C5:C6,1.369
C6:N7,1.368
C1-C8,1.506
C8-C9,1.531
C9-C10,1.531
C10-C11,1.508
C11:N12,1.330
N12:N13,1.332
N13:C14,1.325
C14:N15,1.333
N15:C16,1.326
C16-S17,1.752
S17-C18,1.804
N7:C3,1.360
C18-C8,1.530
C16:C11,1.417

angle,value (degrees)
N2-C1-C8,129.7
C1-N2-C3,122.4
N2-C3-N4,131.8
N2-C3-N7,117.1
N4-C3-N7,111.1
C3-N4-C5,105.3
N4-C5-C6,110.7
C5-C6-N7,105.1
C6-N7-C3,107.8
C1-C8-C9,110.1
C1-C8-C18,108.6
C9-C8-C18,111.9
C8-C9-C10,113.7
C9-C10-C11,114.4